Calculated conformers (isolated molecules, atoms numbered as in the SMILES, hydrogens last, machine-learned potential, ±0.004 eV):

**C=C[C@H]1C[C@H](O)CC[C@@H](F)C1**

conformer: shape, energy above the lowest (eV)
1: C1-C2-C3-C4 120°; C4-C5-O6-H19 54°, 0.000
2: C1-C2-C3-C4 -13°; C4-C5-O6-H19 61°, 0.013
3: C1-C2-C3-C4 115°; C4-C5-O6-H19 171°, 0.030
4: C1-C2-C3-C4 -125°; C4-C5-O6-H19 171°, 0.046
5: C1-C2-C3-C4 -127°; C4-C5-O6-H19 57°, 0.047

**C=C[C@H]1C[C@@H](O)CC[C@H](F)C1**

1: C1-C2-C3-C4 121°; C4-C5-O6-H19 -51°, 0.000
2: C1-C2-C3-C4 120°; C4-C5-O6-H19 -176°, 0.013
3: C1-C2-C3-C4 -8°; C4-C5-O6-H19 59°, 0.031
4: C1-C2-C3-C4 115°; C4-C5-O6-H19 -173°, 0.038
5: C1-C2-C3-C4 -128°; C4-C5-O6-H19 -55°, 0.055

**C=C[C@H]1C[C@@H](O)CC[C@@H](F)C1**

1: C1-C2-C3-C4 117°; C4-C5-O6-H19 -50°, 0.000
2: C1-C2-C3-C4 117°; C4-C5-O6-H19 -179°, 0.000
3: C1-C2-C3-C4 116°; C4-C5-O6-H19 175°, 0.039
4: C1-C2-C3-C4 -116°; C4-C5-O6-H19 57°, 0.040
5: C1-C2-C3-C4 -125°; C4-C5-O6-H19 172°, 0.047

**C=C[C@H]1C[C@H](OC)[C@H](OC(=O)c2nnon2)[C@H]1COC=O**

1: C1-C2-C3-C4 125°; C4-C5-O6-C7 83°; C5-C8-O9-C10 64°; C8-O9-C10-O11 4°; O9-C10-C12-N13 -178°, 0.000
2: C1-C2-C3-C4 130°; C4-C5-O6-C7 78°; C5-C8-O9-C10 65°; C8-O9-C10-O11 6°; O9-C10-C12-N13 -7°, 0.037
3: C1-C2-C3-C4 125°; C4-C5-O6-C7 161°; C5-C8-O9-C10 147°; C8-O9-C10-O11 -6°; O9-C10-C12-N13 176°, 0.044
4: C1-C2-C3-C4 124°; C4-C5-O6-C7 82°; C5-C8-O9-C10 70°; C8-O9-C10-O11 -2°; O9-C10-C12-N13 -16°, 0.049
5: C1-C2-C3-C4 126°; C4-C5-O6-C7 78°; C5-C8-O9-C10 90°; C8-O9-C10-O11 10°; O9-C10-C12-N13 178°, 0.072

**C=C[C@H]1C[C@H](OC)[C@@H](OC(=O)c2nnon2)[C@@H]1COC=O**

1: C1-C2-C3-C4 125°; C4-C5-O6-C7 173°; C5-C8-O9-C10 -129°; C8-O9-C10-O11 4°; O9-C10-C12-N13 176°, 0.000
2: C1-C2-C3-C4 128°; C4-C5-O6-C7 175°; C5-C8-O9-C10 -142°; C8-O9-C10-O11 -1°; O9-C10-C12-N13 -178°, 0.011
3: C1-C2-C3-C4 8°; C4-C5-O6-C7 79°; C5-C8-O9-C10 -82°; C8-O9-C10-O11 0°; O9-C10-C12-N13 179°, 0.056
4: C1-C2-C3-C4 3°; C4-C5-O6-C7 163°; C5-C8-O9-C10 -84°; C8-O9-C10-O11 -1°; O9-C10-C12-N13 -4°, 0.069
5: C1-C2-C3-C4 121°; C4-C5-O6-C7 171°; C5-C8-O9-C10 -167°; C8-O9-C10-O11 0°; O9-C10-C12-N13 3°, 0.106

**C=C[C@H]1C[C@@H](OC)[C@H](OC(=O)c2nnon2)[C@@H]1COC=O**

1: C1-C2-C3-C4 125°; C4-C5-O6-C7 -163°; C5-C8-O9-C10 97°; C8-O9-C10-O11 -10°; O9-C10-C12-N13 177°, 0.000
2: C1-C2-C3-C4 125°; C4-C5-O6-C7 -163°; C5-C8-O9-C10 84°; C8-O9-C10-O11 0°; O9-C10-C12-N13 180°, 0.048
3: C1-C2-C3-C4 -118°; C4-C5-O6-C7 -81°; C5-C8-O9-C10 100°; C8-O9-C10-O11 -11°; O9-C10-C12-N13 177°, 0.100
4: C1-C2-C3-C4 127°; C4-C5-O6-C7 -165°; C5-C8-O9-C10 157°; C8-O9-C10-O11 -5°; O9-C10-C12-N13 4°, 0.106
5: C1-C2-C3-C4 2°; C4-C5-O6-C7 -164°; C5-C8-O9-C10 87°; C8-O9-C10-O11 0°; O9-C10-C12-N13 3°, 0.123